Bridge cut from lithium fluoride, Li25F25, heated, 1.5 ps at each temperature, computed

| temperature (K) | bonds left from before heating | pieces | outcome |
| --- | --- | --- | --- |
| 300 | 96% | 1 | bends but holds |
| 700 | 83% | 1 | rearranges |
| 1100 | 68% | 1 | loses its order |
| 1600 | 38% | 1 | loses its order and draws into a ball |
| 2200 | 24% | 1 | loses its order and draws into a ball |

Relaxed (Å):
F (-3.84, 2.65, 0.35); Li (-4.23, 1.92, 2.15); F (-4.53, 1.31, 3.97); Li (-4.84, 1.07, 5.76); Li (-3.81, 4.14, 1.18); F (-4.13, 3.72, 2.80); Li (-4.17, 3.09, 4.45); F (-4.37, 2.79, 6.18); Li (-2.69, 1.29, 0.15); F (-3.05, 0.58, 1.79); Li (-3.01, 0.32, 3.62); F (-4.08, 0.30, 7.21); Li (-3.16, -0.97, 7.96); Li (-3.14, 1.95, 7.16); F (-2.44, -1.03, 4.59); Li (-1.70, -0.30, 6.07); F (-1.50, -1.20, 7.67); F (-1.62, 1.49, 6.50); Li (0.44, -0.07, 0.46); F (0.04, -0.57, 2.23); Li (-0.74, -0.72, 3.90); F (0.06, -0.48, 5.49); Li (0.27, -0.94, 7.28); F (-0.93, 1.04, 0.19); Li (-1.18, 0.84, 2.00); F (-1.34, 1.23, 3.73); Li (-0.32, 1.62, 5.24); F (2.17, -0.25, 0.65); Li (1.89, -0.52, 2.44); F (2.73, -0.48, 3.96); Li (1.92, 0.14, 5.56); F (1.92, -0.41, 7.40); F (1.41, 1.92, 5.35); Li (4.42, 0.02, 4.41); F (3.95, 0.96, 5.95); Li (3.46, 0.36, 7.72); Li (3.08, 2.37, 5.00); F (5.13, -1.17, 0.24); Li (5.90, 0.23, 1.27); F (5.45, 0.67, 2.99); Li (5.57, 0.10, 6.65); F (5.07, 0.08, 8.29); Li (3.82, 0.06, 0.08); F (4.76, 1.49, 0.60); Li (4.54, 2.13, 2.29); F (3.73, 2.97, 3.53); Li (6.39, -2.10, 0.91); F (7.23, -1.05, 1.96); Li (6.75, -0.45, 3.59); F (6.02, -0.73, 5.15)